**Calculated isomers (isolated molecules, 298.15 K, from a machine-learned potential, ±0.3 kcal/mol)**

**C15H23N5O2**

isomer	enthalpy above the lowest of these (kcal/mol)
CCO[C@@]1(/N=C/c2cnccn2)CCCC[C@@H]1NC/C=N/O	0.0
CCO[C@@]1(/N=C/c2cnccn2)CCCC[C@H]1NC/C=N/O	0.8
CCO[C@@]1(/N=C/c2cnccn2)CCCC[C@@H]1NC/C=N\O	0.9
CCO[C@@]1(/N=C\c2cnccn2)CCCC[C@@H]1NC/C=N\O	9.3

**C6H10S**

isomer	enthalpy above the lowest of these (kcal/mol)
C1C[C@@H]2CC[C@@H]2S1	0.0
C=CCS/C=C\C	13.6
C=CC/C=C/CS	13.9
CCC1=C[C@@H](S)C1	17.2
CS/C=C\C1CC1	21.5
CCC#CCSC	25.1

**C16H24N2OS2**

isomer	enthalpy above the lowest of these (kcal/mol)
N#C[C@@]1(CCC[C@@H]2C[C@H]3CC[C@H]3[C@H](C(N)=O)S2)CCCS1	0.0
N#C[C@@]1(CCC[C@@H]2C[C@H]3CC[C@@H]3[C@H](C(N)=O)S2)CCCS1	1.6
N#C[C@@]1(CCC[C@@H]2C[C@@H]3CC[C@H]3[C@H](C(N)=O)S2)CCCS1	3.2
N#C[C@@]1(CCC[C@@H]2C[C@H]3CC[C@@H]3[C@@H](C(N)=O)S2)CCCS1	4.4